# Proton affinities (computed, gas phase, 298.15 K, from a machine-learned potential, ±2 kJ/mol)

## O=CCCC(=O)C1CCC1

ion formed	atom	proton affinity (kJ/mol)
O=CCCC(=[OH+])C1CCC1	O	882

## CCCOC(=O)c1cccc(C(C)C)c1

ion formed	atom	proton affinity (kJ/mol)
CCCOC(=[OH+])c1cccc(C(C)C)c1	O	870
CCC[OH+]C(=O)c1cccc(C(C)C)c1	O	784